## Enthalpies of homolysis of CN(C)CN(C)C(=O)CN, calculated (gas phase, 298.15 K, ±0.02 eV)

{"bond": "N-H", "radicals_formed": "CN(C)CN(C)C(=O)C[NH] + hydrogen atom ([H])", "enthalpy_of_homolysis_ev": 4.318}
{"bond": "C-H", "radicals_formed": "[CH2]N(CN(C)C)C(=O)CN + hydrogen atom ([H])", "enthalpy_of_homolysis_ev": 4.096}
{"bond": "C-H", "radicals_formed": "[CH2]N(C)CN(C)C(=O)CN + hydrogen atom ([H])", "enthalpy_of_homolysis_ev": 4.020}
{"bond": "C-H", "radicals_formed": "CN(C)[CH]N(C)C(=O)CN + hydrogen atom ([H])", "enthalpy_of_homolysis_ev": 3.949}
{"bond": "C-N", "radicals_formed": "C[N]CN(C)C + NC[C]=O", "enthalpy_of_homolysis_ev": 3.917}
{"bond": "C-N", "radicals_formed": "CN(C)C[N]C(=O)CN + methyl radical ([CH3])", "enthalpy_of_homolysis_ev": 3.829}
{"bond": "C-N", "radicals_formed": "[CH2]N(C)C + C[N]C(=O)CN", "enthalpy_of_homolysis_ev": 3.630}
{"bond": "C-N", "radicals_formed": "[CH2]C(=O)N(C)CN(C)C + amino radical ([NH2])", "enthalpy_of_homolysis_ev": 3.593}
{"bond": "C-H", "radicals_formed": "CN(C)CN(C)C(=O)[CH]N + hydrogen atom ([H])", "enthalpy_of_homolysis_ev": 3.506}
{"bond": "C-N", "radicals_formed": "methyl radical ([CH3]) + C[N]CN(C)C(=O)CN", "enthalpy_of_homolysis_ev": 3.436}
{"bond": "C-C", "radicals_formed": "CN(C)CN(C)[C]=O + [CH2]N", "enthalpy_of_homolysis_ev": 3.386}
{"bond": "C-N", "radicals_formed": "C[N]C + [CH2]N(C)C(=O)CN", "enthalpy_of_homolysis_ev": 3.204}